## Computed bond lengths and angles of C=CC[C@@H](CB(O)O)C(=O)O (gas phase, atoms numbered as in the SMILES, hydrogens last)

| bond | length (Å) |
| --- | --- |
| C1=C2 | 1.332 |
| C2-C3 | 1.497 |
| C3-C4 | 1.545 |
| C4-C5 | 1.535 |
| C5-B6 | 1.586 |
| B6-O7 | 1.366 |
| B6-O8 | 1.357 |
| C4-C9 | 1.505 |
| C9=O10 | 1.211 |
| C9-O11 | 1.342 |

| angle | value (degrees) |
| --- | --- |
| C1-C2-C3 | 123.5 |
| C2-C3-C4 | 112.0 |
| C3-C4-C5 | 113.1 |
| C3-C4-C9 | 107.8 |
| C5-C4-C9 | 112.3 |
| C4-C5-B6 | 116.4 |
| C5-B6-O7 | 117.5 |
| C5-B6-O8 | 123.9 |
| O7-B6-O8 | 118.6 |
| C4-C9-O10 | 126.5 |
| C4-C9-O11 | 112.2 |
| O10-C9-O11 | 121.3 |